## Reaction thermochemistry, computed (isolated molecules, 298.15 K, ±0.6 kcal/mol)

{"reaction": "NCC1CCCC(S)O1 + ClCl (chlorine) = NCC1OC(S)CCC1Cl + Cl (hydrogen chloride)", "delta_h_kcal_per_mol": -31.5}
{"reaction": "NCC1CCCC(S)O1 + C (methane) = CC1CCCC(S)O1 + CN (methylamine)", "delta_h_kcal_per_mol": 4.7}
{"reaction": "NCC1CCCC(S)O1 + ClCl (chlorine) = NCC1CCCC(S)(Cl)O1 + Cl (hydrogen chloride)", "delta_h_kcal_per_mol": -31.2}
{"reaction": "NCC1CCCCO1 + ClCl (chlorine) = NCC1(Cl)CCCCO1 + Cl (hydrogen chloride)", "delta_h_kcal_per_mol": -33.4}
{"reaction": "NCC1CCCCO1 + C (methane) = CC1CCCCO1 + CN (methylamine)", "delta_h_kcal_per_mol": 5.1}
{"reaction": "NCC1CCCCO1 + ClCl (chlorine) = NCC1CCCC(Cl)O1 + Cl (hydrogen chloride)", "delta_h_kcal_per_mol": -34.4}
{"reaction": "O=C(O)C1CCCCO1 + C (methane) = CC1CCCCO1 + O=CO (formic acid)", "delta_h_kcal_per_mol": 6.4}
{"reaction": "O=C(O)C1CCCCO1 + ClCl (chlorine) = O=C(O)C1(Cl)CCCCO1 + Cl (hydrogen chloride)", "delta_h_kcal_per_mol": -30.8}
{"reaction": "O=C(O)C1CCCCO1 = C1CCOCC1 + O=C=O (carbon dioxide)", "delta_h_kcal_per_mol": -5.4}
{"reaction": "O=C(O)C1CCCCO1 + CN (methylamine) = CNC(=O)C1CCCCO1 + O (water)", "delta_h_kcal_per_mol": -9.7}